# Computed heats of reaction (gas phase, 298.15 K, ±2 kJ/mol)

reaction	ΔH (kJ/mol)	ΔG (kJ/mol)	log10 K
COCCCF + methane, C -> CCCOC + fluoromethane, CF	27.4	22.6	-4.0
COCCCOC(C)=O + chlorine, ClCl -> COCC(Cl)COC(C)=O + hydrogen chloride, Cl	-121.3	-117.4	20.6